# Tautomers (computed, isolated molecules, 298.15 K, from a machine-learned potential, ±0.03 eV)

tautomer A: tautomer B; ΔH (A to B) (eV); ΔG (A to B) (eV); B at equilibrium (%)
CN(C)C1CCC(=O)C(Cc2ccccc2)C1: CN(C)C1CC=C(O)C(Cc2ccccc2)C1; 0.418; 0.437; <1
CN(C)C1CCC(=O)C(Cc2ccccc2)C1: CN(C)C1CCC(O)=C(Cc2ccccc2)C1; 0.386; 0.393; <1
COC(=O)C1CCCC1C(=O)OO: COC(O)=C1CCCC1C(=O)OO; 0.976; 0.999; <1
COC(=O)C1CCCC1C(=O)OO: COC(=O)C1CCCC1=C(O)OO; 0.902; 0.919; <1
COC(=O)C1CCCC1C(=O)OO: COC(O)=C1CCCC1=C(O)OO; 2.011; 1.985; <1
NCc1cccc(C(=O)NCc2ccccc2)c1: NCc1cccc(C(O)=NCc2ccccc2)c1; 0.609; 0.617; <1
CC(=O)OCNC(=O)C(N)C(C)(C)C: CC(=O)OCNC(O)=C(N)C(C)(C)C; 1.210; 1.206; <1
CC(=O)OCNC(=O)C(N)C(C)(C)C: CC(=O)OCN=C(O)C(N)C(C)(C)C; 0.672; 0.691; <1
CC(=O)OCNC(=O)C(N)C(C)(C)C: C=C(O)OCNC(O)C(=N)C(C)(C)C; 2.084; 2.109; <1
CC(=O)OCNC(=O)C(N)C(C)(C)C: C=C(O)OCN=C(O)C(N)C(C)(C)C; 1.707; 1.754; <1
CC(=O)c1ccc(C#N)o1: C=C(O)c1ccc(C#N)o1; 0.466; 0.488; <1
COC1CC(Cc2ccccc2)C(=O)O1: COC1CC(Cc2ccccc2)=C(O)O1; 1.058; 1.037; <1
C[Si](C)(C)C1CC(SCBr)C(Cl)(C(=O)Oc2cnc[nH]2)O1: C[Si](C)(C)C1CC(SCBr)C(Cl)(C(=O)Oc2c[nH]cn2)O1; -0.038; -0.033; 78